# Proton affinities (calculated, gas phase, 298.15 K, ±2 kJ/mol)

## CP(C)(=O)c1ccc(C#N)cc1

ion formed: atom; proton affinity (kJ/mol)
CP(C)(=[OH+])c1ccc(C#N)cc1: O; 900
CP(C)(=O)c1ccc(C#[NH+])cc1: N; 806

## COC(=O)N1CCOC(C(N)=O)C1

COC(=[OH+])N1CCOC(C(N)=O)C1: O; 917
COC(=O)N1CCOC(C(N)=[OH+])C1: O; 882

## CC(C)(C)C(C)(C)CCN

CC(C)(C)C(C)(C)CC[NH3+]: N; 934

## CC(=O)NCCC(CCN)C(C)(C)C

CC(=O)NCCC(CC[NH3+])C(C)(C)C: N; 1000
CC(=[OH+])NCCC(CCN)C(C)(C)C: O; 963

## Cc1cc(S)c(Br)s1

Cc1cc([SH2+])c(Br)s1: S; 789

## CC(=O)Oc1cocc1N(C)C

CC(=O)Oc1cocc1[NH+](C)C: N; 954

## COC(=O)c1cccc(C(=O)NCF)c1

COC(=O)c1cccc(C(=[OH+])NCF)c1: O; 872
COC(=[OH+])c1cccc(C(=O)NCF)c1: O; 839
C[OH+]C(=O)c1cccc(C(=O)NCF)c1: O; 759

## NCCCc1cccc(C=O)c1

[NH3+]CCCc1cccc(C=O)c1: N; 938

## O=C(O)C1CCCC(S)N1

O=C(O)C1CCCC(S)[NH2+]1: N; 930
O=C(O)C1CCCC([SH2+])N1: S; 810

## Cc1cc(C(F)(F)F)cc(N(COc2nnon2)B(O)O)n1

Cc1cc(C(F)(F)F)cc(N(COc2nnon2)B(O)O)[nH+]1: N; 911
Cc1cc(C(F)(F)F)cc([NH+](COc2nnon2)B(O)O)n1: N; 809
Cc1cc(C(F)(F)F)cc(N(COc2non[nH+]2)B(O)O)n1: N; 790
Cc1cc(C(F)(F)F)cc(N(COc2n[nH+]on2)B(O)O)n1: N; 742

## CC(C)(C)c1cncnc1

CC(C)(C)c1cnc[nH+]c1: N; 917

## OCc1ncccc1Br

OCc1[nH+]cccc1Br: N; 936